Distorted molecules: calculated positions (Å) and forces (eV/Å, ±0.009); atoms in the order of the SMILES, hydrogens last

CC(=O)CSSCc1ccc(F)cc1

Energy above the relaxed shape: 1.45 eV

25
positions, forces
C 2.84 1.32 1.97 -1.21 -1.46 -2.99
C 1.43 0.65 1.72 6.83 -1.38 -2.81
O 0.51 0.94 2.34 -4.46 0.96 2.28
C 1.49 -0.56 0.67 -0.41 0.83 2.09
S 2.30 -0.21 -0.85 -0.47 0.11 -0.65
S 1.30 1.48 -1.36 1.01 1.31 0.32
C -0.20 1.07 -2.19 -0.49 -2.72 -1.76
C -1.10 0.16 -1.42 -1.10 -1.39 2.15
C -1.23 -1.23 -1.65 3.18 0.92 -3.03
C -1.87 -2.09 -0.78 -0.26 -1.32 -1.17
C -2.50 -1.52 0.29 -1.61 -0.46 1.26
F -3.22 -2.41 1.06 0.41 0.85 -0.17
C -2.54 -0.15 0.58 2.52 -2.54 -3.12
C -1.74 0.62 -0.25 -0.19 2.92 -0.16
H 2.82 1.91 2.78 -0.28 1.79 2.78
H 3.61 0.58 2.06 0.43 -0.81 0.19
H 3.18 1.93 1.13 -0.31 0.02 -0.25
H 2.07 -1.37 1.13 -0.08 0.06 0.16
H 0.45 -0.86 0.63 -0.41 -0.51 -0.65
H 0.04 0.47 -3.11 -0.08 1.06 0.59
H -0.72 1.97 -2.45 0.16 0.58 -0.09
H -0.58 -1.62 -2.57 -1.83 0.52 2.10
H -2.00 -3.17 -1.05 0.25 1.37 0.69
H -3.00 0.22 1.39 -1.62 1.18 2.70
H -1.68 1.74 0.01 0.02 -1.89 -0.47

O=C(S)CCC(=O)B(O)O

Energy above the relaxed shape: 0.91 eV

17
positions, forces
O -2.60 1.37 1.15 -0.43 -2.42 -0.93
C -2.45 0.28 0.58 0.90 3.01 0.97
S -3.70 -0.94 0.51 -2.26 2.04 1.85
C -1.13 -0.01 -0.12 -1.91 -2.07 0.34
C -0.17 1.08 0.03 1.29 1.91 -3.47
C 1.13 0.63 -0.59 0.87 2.25 -4.05
O 1.58 1.10 -1.72 -1.69 -1.34 3.59
B 2.07 -0.41 0.06 3.14 -2.53 0.65
O 3.30 -0.76 -0.58 -2.44 0.96 0.76
O 1.74 -1.01 1.27 -0.51 1.26 -1.36
H -3.07 -1.80 -0.13 1.76 -2.07 -1.65
H -1.43 -0.32 -1.15 0.76 0.51 0.48
H -0.76 -0.91 0.39 0.08 -0.03 -0.20
H 0.08 1.43 0.98 -0.19 0.03 1.97
H -0.47 2.00 -0.55 0.02 -0.87 0.47
H 3.33 -0.27 -1.43 -0.03 -0.20 0.50
H 2.38 -1.62 1.60 0.63 -0.44 0.08

C=C[C@H](N/C=C\C(=O)O)c1ccc(N)cc1

Energy above the relaxed shape: 10.82 eV

30
positions, forces
C -0.83 3.11 -0.24 -11.37 -6.15 2.20
C -1.46 1.92 0.38 0.95 7.95 -3.79
C -0.68 0.87 0.95 -3.19 -3.62 -2.23
N 0.68 0.87 1.11 4.46 3.16 -0.29
C 1.58 0.70 0.10 -0.34 -0.91 -2.24
C 2.91 1.18 0.07 -8.23 -2.05 1.19
C 3.41 1.88 1.05 1.72 6.14 6.65
O 2.83 2.40 2.04 -0.25 -1.51 -1.31
O 4.70 2.28 0.95 -2.23 -8.74 -12.31
C -1.02 -0.42 0.03 3.09 -0.25 13.45
C -0.96 -1.59 0.88 0.57 -6.54 -0.34
C -1.16 -3.10 0.27 0.14 13.88 -2.64
C -1.55 -2.88 -1.08 0.19 -10.87 1.62
N -1.82 -4.16 -1.76 1.15 -1.66 23.30
C -1.70 -1.83 -1.76 -1.15 10.61 -3.14
C -1.53 -0.47 -1.08 -2.59 -3.97 -9.90
H 0.07 3.10 -0.13 10.70 0.61 0.71
H -1.39 3.82 -0.74 -0.80 1.26 -0.68
H -2.58 2.00 0.29 1.09 -1.05 0.55
H -1.03 0.73 1.93 -1.06 -0.83 1.20
H 0.99 1.68 1.69 0.32 -1.00 0.09
H 1.16 0.08 -0.85 1.25 1.47 2.51
H 3.47 0.83 -0.60 4.43 -2.59 -5.62
H 4.86 2.73 1.60 2.70 7.92 11.52
H -0.65 -1.76 1.99 -0.44 1.47 -1.98
H -1.16 -3.83 0.88 -0.07 -5.29 3.57
H -1.46 -5.03 -1.18 -1.01 2.61 -2.57
H -1.83 -4.11 -2.55 0.06 0.34 -20.44
H -2.00 -1.58 -2.85 0.40 -1.72 1.75
H -1.57 0.35 -1.72 -0.52 1.33 -0.82

C#CCCCOS(=O)(=O)O

Energy above the relaxed shape: 1.54 eV

18
positions, forces
C -0.06 1.64 -2.08 0.02 0.03 -0.03
C -0.64 0.68 -1.63 0.00 0.00 -0.01
C -1.38 -0.47 -1.10 0.00 -0.03 0.00
C -1.23 -0.69 0.41 0.01 -0.02 0.01
C 0.07 -1.35 0.82 0.09 0.00 -0.11
O 1.23 -0.68 0.27 -0.43 -0.26 0.17
S 1.87 0.51 1.08 -16.98 -5.34 10.96
O 1.91 0.19 2.46 -0.25 -0.09 0.13
O 2.88 0.82 0.44 17.94 5.63 -11.28
O 0.77 1.62 0.95 -0.33 0.08 0.05
H 0.45 2.47 -2.51 -0.02 -0.02 0.00
H -1.05 -1.37 -1.64 0.00 0.02 0.01
H -2.43 -0.33 -1.34 -0.01 0.00 0.00
H -1.36 0.26 0.94 0.00 0.01 0.00
H -2.03 -1.35 0.74 -0.01 0.00 0.00
H 0.14 -2.35 0.40 -0.03 -0.01 0.01
H 0.17 -1.40 1.90 0.01 0.01 0.00
H 0.56 1.75 0.01 -0.02 -0.01 0.08